## Conformers (calculated, gas phase, atoms numbered as in the SMILES, hydrogens last, ±0.1 kcal/mol)

### C[C@]1(SCNN)CC[C@H](Sc2cn[nH]c2)CC1

| conformer | shape | relative energy (kcal/mol) |
| --- | --- | --- |
| 1 | C1-C2-S3-C4 -50°; C2-S3-C4-N5 90°; S3-C4-N5-N6 54°; C4-N5-N6-H24 82°; C8-C9-S10-C11 176°; C1 on C2 axial; S3 on C2 equatorial; S10 on C9 equatorial | 0.00 |
| 2 | C1-C2-S3-C4 42°; C2-S3-C4-N5 62°; S3-C4-N5-N6 68°; C4-N5-N6-H24 34°; C8-C9-S10-C11 -64°; C1 on C2 axial; S3 on C2 equatorial; S10 on C9 equatorial | 0.55 |
| 3 | C1-C2-S3-C4 61°; C2-S3-C4-N5 127°; S3-C4-N5-N6 -56°; C4-N5-N6-H24 35°; C8-C9-S10-C11 63°; C1 on C2 axial; S3 on C2 equatorial; S10 on C9 equatorial | 0.85 |
| 4 | C1-C2-S3-C4 -159°; C2-S3-C4-N5 -66°; S3-C4-N5-N6 -169°; C4-N5-N6-H24 -84°; C8-C9-S10-C11 -63°; C1 on C2 axial; S3 on C2 equatorial; S10 on C9 equatorial | 1.12 |
| 5 | C1-C2-S3-C4 -40°; C2-S3-C4-N5 -65°; S3-C4-N5-N6 -170°; C4-N5-N6-H24 -84°; C8-C9-S10-C11 177°; C1 on C2 axial; S3 on C2 equatorial; S10 on C9 equatorial | 1.25 |

### CC1(SCNS(=O)(=O)c2ccc3nnncc3c2)CCOCC1

| conformer | shape | relative energy (kcal/mol) |
| --- | --- | --- |
| 1 | C1-C2-S3-C4 72°; C2-S3-C4-N5 87°; S3-C4-N5-S6 -165°; C4-N5-S6-O7 49°; N5-S6-C9-C10 -81°; C1 on C2 equatorial; S3 on C2 axial | 0.00 |
| 2 | C1-C2-S3-C4 -167°; C2-S3-C4-N5 -73°; S3-C4-N5-S6 159°; C4-N5-S6-O7 116°; N5-S6-C9-C10 71°; C1 on C2 axial; S3 on C2 equatorial | 0.88 |
| 3 | C1-C2-S3-C4 54°; C2-S3-C4-N5 153°; S3-C4-N5-S6 91°; C4-N5-S6-O7 -24°; N5-S6-C9-C10 72°; C1 on C2 equatorial; S3 on C2 axial | 3.49 |
| 4 | C1-C2-S3-C4 44°; C2-S3-C4-N5 66°; S3-C4-N5-S6 89°; C4-N5-S6-O7 177°; N5-S6-C9-C10 78°; C1 on C2 equatorial; S3 on C2 axial | 3.54 |
| 5 | C1-C2-S3-C4 68°; C2-S3-C4-N5 92°; S3-C4-N5-S6 176°; C4-N5-S6-O7 159°; N5-S6-C9-C10 148°; C1 on C2 axial; S3 on C2 equatorial | 3.94 |

### C[C@@]1(SCc2cccnn2)SNC[C@@H]1B(O)O

| conformer | shape | relative energy (kcal/mol) |
| --- | --- | --- |
| 1 | C1-C2-S3-C4 -43°; C2-S3-C4-C5 -127°; S3-C4-C5-C6 -73°; C13-C14-B15-O16 173°; C14-B15-O16-H30 154°; hydrogen bond O16-H···N10 2.04 Å | 0.00 |
| 2 | C1-C2-S3-C4 -57°; C2-S3-C4-C5 84°; S3-C4-C5-C6 54°; C13-C14-B15-O16 142°; C14-B15-O16-H30 -179° | 2.58 |
| 3 | C1-C2-S3-C4 -44°; C2-S3-C4-C5 83°; S3-C4-C5-C6 55°; C13-C14-B15-O16 117°; C14-B15-O16-H30 3° | 3.36 |
| 4 | C1-C2-S3-C4 50°; C2-S3-C4-C5 62°; S3-C4-C5-C6 69°; C13-C14-B15-O16 -14°; C14-B15-O16-H30 -179° | 4.50 |
| 5 | C1-C2-S3-C4 87°; C2-S3-C4-C5 -64°; S3-C4-C5-C6 108°; C13-C14-B15-O16 1°; C14-B15-O16-H30 179° | 6.26 |

### C[C@@]1(Sc2ccncc2)CCC[C@@H](C#N)C1

| conformer | shape | relative energy (kcal/mol) |
| --- | --- | --- |
| 1 | C1-C2-S3-C4 -60°; C2-S3-C4-C5 92°; C1 on C2 equatorial; S3 on C2 axial; C14 on C13 equatorial | 0.00 |
| 2 | C1-C2-S3-C4 63°; C2-S3-C4-C5 91°; C1 on C2 equatorial; S3 on C2 axial; C14 on C13 equatorial | 0.41 |

### C[C@@]1(Sc2ccncc2)CCC[C@H](C#N)C1

| conformer | shape | relative energy (kcal/mol) |
| --- | --- | --- |
| 1 | C1-C2-S3-C4 179°; C2-S3-C4-C5 -92°; C1 on C2 axial; S3 on C2 equatorial; C14 on C13 equatorial | 0.00 |
| 2 | C1-C2-S3-C4 57°; C2-S3-C4-C5 95° | 4.70 |
| 3 | C1-C2-S3-C4 -69°; C2-S3-C4-C5 89° | 5.07 |
| 4 | C1-C2-S3-C4 173°; C2-S3-C4-C5 89° | 5.49 |

### C[C@@]1([N+](=O)[O-])[C@H](F)[C@@]1(F)OC(F)(F)F

| conformer | shape | relative energy (kcal/mol) |
| --- | --- | --- |
| 1 | C1-C2-N3-O4 -87°; C6-C8-O10-C11 -60°; C8-O10-C11-F12 77° | 0.00 |
| 2 | C1-C2-N3-O4 87°; C6-C8-O10-C11 157°; C8-O10-C11-F12 -41° | 0.46 |